Reaction energies (calculated, isolated molecules, 298.15 K, machine-learned potential, ±0.6 kcal/mol):

| reaction | type | ΔH (kcal/mol) |
| --- | --- | --- |
| C=CN(C)CS(C)=O + Cl → CC(Cl)N(C)CS(C)=O | addition of hydrogen chloride to the C=C bond | -15.7 |
| C=CN(C)CS(C)=O + [H][H] → CCN(C)CS(C)=O | hydrogenation of the C=C bond | -24.2 |
| CSC1CCCC(OC(C)=O)O1 + C → CC + CSC1CCCC(OC=O)O1 | exchange of groups with methane | 12.9 |
| CSC1CCCC(OC(C)=O)O1 + ClCl → CC(=O)OC1CCCC(SCCl)O1 + Cl | chlorination of a saturated carbon | -25.1 |